**Bonds broken and formed, calculated (gas phase, 298.15 K, bond dissociation enthalpies in kJ/mol, from a machine-learned potential, ±2 kJ/mol)**

C=CC=CC(=O)S + CCl → CC=CC(=O)S + C=CCl
Broken: C-C in C=CC=CC(=O)S 490, C-Cl in CCl 350
Formed: C-C in CC=CC(=O)S 431, C-Cl in C=CCl 396
ΔH = 840 - 827 = 13 kJ/mol